Acidities, calculated (isolated molecules, 298.15 K, ±0.5 kcal/mol):

CC(=O)OPC[N+](=O)[O-]

ion formed: atom; deprotonation enthalpy (kcal/mol)
CC(=O)OP[CH-][N+](=O)[O-]: C; 336.1
[CH2-]C(=O)OPC[N+](=O)[O-]: C; 353.1

CC(=O)PCc1ccc([N+](=O)[O-])cc1

[CH2-]C(=O)PCc1ccc([N+](=O)[O-])cc1: C; 347.1

CC(=O)PCc1ccco1

[CH2-]C(=O)PCc1ccco1: C; 355.7

CC(C)(C)CPCO

CC(C)(C)CPC[O-]: O; 363.1